Calculated enthalpies of isomers (isolated molecules, 298.15 K)

C8H11F4NO3 (±0.011 eV):

{"isomer": "NC(=O)[C@]1(CF)C[C@H](OC(F)(F)F)CCO1", "enthalpy_above_the_lowest_of_these_ev": 0.024}
{"isomer": "NC(=O)[C@]1(CF)C[C@@H](OC(F)(F)F)CCO1", "enthalpy_above_the_lowest_of_these_ev": 0.000}

C8H9NO3 (±0.02 eV):

{"isomer": "CC(=O)Cc1cc([C@H]2CO2)on1", "enthalpy_above_the_lowest_of_these_ev": 2.262}
{"isomer": "CC(=O)Oc1cc(C2CC2)on1", "enthalpy_above_the_lowest_of_these_ev": 1.652}
{"isomer": "CC(=O)Oc1cc(C2CC2)no1", "enthalpy_above_the_lowest_of_these_ev": 1.647}
{"isomer": "C=CCc1cc(C(=O)OC)on1", "enthalpy_above_the_lowest_of_these_ev": 1.540}
{"isomer": "C=CCc1cc(OC(C)=O)no1", "enthalpy_above_the_lowest_of_these_ev": 1.447}
{"isomer": "O=C(O)c1cc(C2CCC2)no1", "enthalpy_above_the_lowest_of_these_ev": 1.272}
{"isomer": "O=C(O)c1cc(C2CCC2)on1", "enthalpy_above_the_lowest_of_these_ev": 1.205}
{"isomer": "CC(=O)Cc1cc(C(C)=O)on1", "enthalpy_above_the_lowest_of_these_ev": 0.980}
{"isomer": "CC(=O)Cc1cc(C(C)=O)no1", "enthalpy_above_the_lowest_of_these_ev": 0.959}
{"isomer": "C=CCc1cc(CC(=O)O)no1", "enthalpy_above_the_lowest_of_these_ev": 0.926}
{"isomer": "COc1cncc(OC(C)=O)c1", "enthalpy_above_the_lowest_of_these_ev": 0.045}
{"isomer": "COC(=O)c1cncc(OC)c1", "enthalpy_above_the_lowest_of_these_ev": 0.000}

C7H15NO2 (±0.009 eV):

{"isomer": "COCC/C(=N/O)C(C)C", "enthalpy_above_the_lowest_of_these_ev": 0.026}
{"isomer": "COCC/C(=N\\O)C(C)C", "enthalpy_above_the_lowest_of_these_ev": 0.000}

C9H11NO2Si (±0.01 eV):

{"isomer": "O=C1N[C@H](Oc2ccccc2)[C@H]1[SiH3]", "enthalpy_above_the_lowest_of_these_ev": 0.031}
{"isomer": "O=C1N[C@H](Oc2ccccc2)[C@@H]1[SiH3]", "enthalpy_above_the_lowest_of_these_ev": 0.000}

C10H13NO2S (±0.01 eV):

{"isomer": "CS(=O)(=O)/C=C\\c1cccc(CN)c1", "enthalpy_above_the_lowest_of_these_ev": 0.182}
{"isomer": "CS(=O)(=O)/C=C/c1cccc(CN)c1", "enthalpy_above_the_lowest_of_these_ev": 0.000}

C11H10O2 (±0.02 eV):

{"isomer": "C#C[C@H](C=C)O/C=C/c1ccco1", "enthalpy_above_the_lowest_of_these_ev": 3.921}
{"isomer": "CC(=O)C1=C[C@H]1Oc1ccccc1", "enthalpy_above_the_lowest_of_these_ev": 2.659}
{"isomer": "O=C[C@H]1C=C(Oc2ccccc2)C1", "enthalpy_above_the_lowest_of_these_ev": 1.897}
{"isomer": "C#Cc1cc(CO)cc(C(C)=O)c1", "enthalpy_above_the_lowest_of_these_ev": 1.598}
{"isomer": "C=C/C=C(/C=O)Oc1ccccc1", "enthalpy_above_the_lowest_of_these_ev": 1.472}
{"isomer": "C#CCC(=O)OCc1ccccc1", "enthalpy_above_the_lowest_of_these_ev": 1.470}
{"isomer": "C#Cc1cccc(C(=O)OCC)c1", "enthalpy_above_the_lowest_of_these_ev": 1.108}
{"isomer": "C=C/C=C/C(=O)Oc1ccccc1", "enthalpy_above_the_lowest_of_these_ev": 0.684}
{"isomer": "O=CCC(=O)/C=C/c1ccccc1", "enthalpy_above_the_lowest_of_these_ev": 0.650}
{"isomer": "Cc1ccc(CC(=C=O)C=O)cc1", "enthalpy_above_the_lowest_of_these_ev": 0.631}
{"isomer": "OCc1cccc(-c2ccco2)c1", "enthalpy_above_the_lowest_of_these_ev": 0.532}
{"isomer": "O=C(O)/C=C/C=C/c1ccccc1", "enthalpy_above_the_lowest_of_these_ev": 0.000}

C16H26BrClN2O2SSi (±0.015 eV):

{"isomer": "CO[C@H]1Cc2sc(Cl)nc2C[C@H]1[Si](C)(C)[C@H](Br)OC[C@H]1CCNC1", "enthalpy_above_the_lowest_of_these_ev": 0.044}
{"isomer": "CO[C@H]1Cc2sc(Cl)nc2C[C@@H]1[Si](C)(C)[C@H](Br)OC[C@@H]1CCNC1", "enthalpy_above_the_lowest_of_these_ev": 0.013}
{"isomer": "CO[C@H]1Cc2sc(Cl)nc2C[C@H]1[Si](C)(C)[C@H](Br)OC[C@@H]1CCNC1", "enthalpy_above_the_lowest_of_these_ev": 0.011}
{"isomer": "CO[C@H]1Cc2sc(Cl)nc2C[C@H]1[Si](C)(C)[C@@H](Br)OC[C@H]1CCNC1", "enthalpy_above_the_lowest_of_these_ev": 0.000}

C6H9F2NO (±0.009 eV):

{"isomer": "CC(=O)N[C@H]1C[C@H]1C(F)F", "enthalpy_above_the_lowest_of_these_ev": 0.046}
{"isomer": "CC(=O)N[C@H]1C[C@@H]1C(F)F", "enthalpy_above_the_lowest_of_these_ev": 0.000}